# Electron affinities of radicals, calculated (gas phase, 298.15 K, ±0.6 kcal/mol)

| radical | anion | electron affinity (kcal/mol) |
| --- | --- | --- |
| [S]C1C=COC1 | [S-]C1C=COC1 | 52.0 |
| N#Cc1ccc(C(O)[CH]C(=O)CC(F)F)cc1 | N#Cc1ccc(C(O)[CH-]C(=O)CC(F)F)cc1 | 72.2 |
| N#Cc1ccc(C([O])CC(=O)CC(F)F)cc1 | N#Cc1ccc(C([O-])CC(=O)CC(F)F)cc1 | 78.1 |
| N#Cc1ccc(C(O)CC(=O)[CH]C(F)F)cc1 | N#Cc1ccc(C(O)CC(=O)[CH-]C(F)F)cc1 | 79.5 |